Calculated proton affinities (isolated molecules, 298.15 K, machine-learned potential, ±0.03 eV)

CC(=O)Nc1cc(CN)c(C(N)=O)o1:

ion formed,atom,proton affinity (eV)
CC(=O)Nc1cc(C[NH3+])c(C(N)=O)o1,N,10.315
CC(=O)Nc1cc(CN)c(C(N)=[OH+])o1,O,10.185
CC(=[OH+])Nc1cc(CN)c(C(N)=O)o1,O,9.102

CC(=O)Nc1cc(CN)oc1C1CC1:

ion formed,atom,proton affinity (eV)
CC(=O)Nc1cc(C[NH3+])oc1C1CC1,N,9.641
CC(=[OH+])Nc1cc(CN)oc1C1CC1,O,9.527

CC(=O)Nc1cc(CO)oc1C=O:

ion formed,atom,proton affinity (eV)
CC(=O)Nc1cc(CO)oc1C=[OH+],O,9.394
CC(=[OH+])Nc1cc(CO)oc1C=O,O,9.163
CC(=O)Nc1cc(C[OH2+])oc1C=O,O,8.022